## Computed tautomeric equilibria (gas phase, 298.15 K, ±4 kJ/mol)

tautomer A: tautomer B | ΔH (A to B) (kJ/mol) | ΔG (A to B) (kJ/mol)
CC(=O)Oc1ccccc1Cc1ccccc1: C=C(O)Oc1ccccc1Cc1ccccc1 | 103 | 105
CC1CCCc2nnc(C=Nc3snnc3OC(F)(F)F)nc21: CC1CC=CC2=NNC(C=Nc3snnc3OC(F)(F)F)N=C21 | 75 | 73
CC1CCCc2nnc(C=Nc3snnc3OC(F)(F)F)nc21: CC1CC=Cc2nnc(C=NC3=C(OC(F)(F)F)NNS3)nc21 | 122 | 120
CC1CCCc2nnc(C=Nc3snnc3OC(F)(F)F)nc21: CC1CC=CC2=NNC(=CNc3snnc3OC(F)(F)F)N=C21 | 41 | 37
CC1CCCc2nnc(C=Nc3snnc3OC(F)(F)F)nc21: CC1CCC=c2nnc(=CN=c3s[nH]nc3OC(F)(F)F)nc21 | 100 | 100
CC(=O)OCCc1ccc(C(F)(F)F)cc1: C=C(O)OCCc1ccc(C(F)(F)F)cc1 | 109 | 111